Relaxed molecules, calculated positions (nm). Atoms in no particular order

{"atoms": ["H", "H", "N", "O", "H", "C", "O", "C", "H", "C", "H", "N", "C", "C", "C", "C", "C", "H"],
 "positions": [[-0.1427, -0.3602, 0.1416], [0.0113, -0.2335, 0.2907], [0.0372, -0.0761, 0.1628], [-0.1339, 0.0944, -0.1771], [-0.2007, -0.2583, -0.0819], [-0.0168, -0.1936, 0.1941], [-0.138, -0.1046, -0.2641], [0.0051, -0.02, 0.045], [0.1436, 0.3816, -0.1269], [0.1261, 0.2069, -0.0117], [0.2969, 0.3139, -0.0708], [-0.1203, -0.0266, -0.1713], [-0.0825, -0.0852, -0.0426], [0.0688, 0.1037, 0.0134], [-0.1358, -0.2091, -0.0113], [-0.103, -0.2645, 0.1111], [0.1931, 0.3321, -0.0435], [0.1917, 0.399, 0.0423]]}

Bonds of each atom but hydrogen, with their lengths:
N3: C6 0.1330, C8 0.1344
O4: N12 0.1219
C6: H2 0.1082, N3 0.1330, C16 0.1391
O7: N12 0.1225
C8: N3 0.1344, C13 0.1400, C14 0.1427
C10: C14 0.1207, C17 0.1455
N12: O4 0.1219, O7 0.1225, C13 0.1464
C13: C8 0.1400, N12 0.1464, C15 0.1385
C14: C8 0.1427, C10 0.1207
C15: H5 0.1078, C13 0.1385, C16 0.1383
C16: H1 0.1080, C6 0.1391, C15 0.1383
C17: H9 0.1089, C10 0.1455, H11 0.1089, H18 0.1088

Double bond: O7=N12
Triple bond: C10#C14
Aromatic bonds: N3:C6, N3:C8, C6:C16, C8:C13, C13:C15, C15:C16

SMILES: CC#Cc1ncccc1[N+](=O)[O-]

Atoms in the order of the SMILES: C17, C10, C14, C8, N3, C6, C16, C15, C13, N12, O7, O4

{"atoms": ["H", "C", "H", "H", "H", "Si", "C", "C", "H", "C", "C", "H", "S", "H", "C", "C", "C", "H", "C", "H", "H", "C", "H", "H", "H", "H"],
 "positions": [[-0.2669, 0.1664, 0.0063], [0.0087, -0.2848, 0.0239], [-0.1504, 0.1014, -0.1946], [-0.142, -0.2256, -0.1187], [-0.0467, 0.058, 0.1869], [-0.2222, 0.0517, -0.0756], [0.0981, -0.0932, 0.1573], [-0.0611, -0.1796, -0.0614], [0.0647, -0.3538, -0.0395], [0.0667, 0.1134, 0.0219], [-0.1152, -0.0655, 0.0254], [0.0097, -0.1392, -0.1342], [0.182, 0.0782, -0.1011], [-0.0657, -0.3456, 0.0766], [0.0442, 0.2483, 0.0292], [-0.0012, 0.0056, 0.1022], [0.1192, 0.3229, -0.0659], [-0.0244, 0.2919, 0.1003], [0.198, 0.2432, -0.1436], [0.1149, 0.4303, -0.0756], [0.2653, 0.2726, -0.2223], [0.1015, -0.2223, 0.1238], [-0.1811, -0.11, 0.101], [-0.3416, -0.0232, -0.1205], [0.1753, -0.2866, 0.1705], [0.1704, -0.0543, 0.2279]]}

Bonds of each atom but hydrogen, with their lengths:
C2: C8 0.1524, H9 0.1092, H14 0.1096, C22 0.1500
Si6: H1 0.1479, H3 0.1476, C11 0.1881, H24 0.1479
C7: C16 0.1505, C22 0.1334, H26 0.1083
C8: C2 0.1524, H4 0.1093, C11 0.1532, H12 0.1093
C10: S13 0.1722, C15 0.1370, C16 0.1506
C11: Si6 0.1881, C8 0.1532, C16 0.1548, H23 0.1097
S13: C10 0.1722, C19 0.1711
C15: C10 0.1370, C17 0.1422, H18 0.1080
C16: H5 0.1095, C7 0.1505, C10 0.1506, C11 0.1548
C17: C15 0.1422, C19 0.1364, H20 0.1079
C19: S13 0.1711, C17 0.1364, H21 0.1076
C22: C2 0.1500, C7 0.1334, H25 0.1085

Double bond: C7=C22
Aromatic bonds: C10:S13, C10:C15, S13:C19, C15:C17, C17:C19

SMILES: [SiH3][C@H]1CCC=C[C@H]1c1cccs1

Atoms in the order of the SMILES: Si6, C11, C8, C2, C22, C7, C16, C10, C15, C17, C19, S13

{"atoms": ["C", "H", "H", "C", "H", "H", "S", "C", "H", "C", "S", "H", "N", "C", "H", "O", "C", "H", "H", "O"],
 "positions": [[-0.0288, -0.0716, -0.1793], [0.1791, 0.1719, -0.238], [-0.0283, -0.0677, -0.2868], [-0.1401, -0.097, -0.0952], [-0.3115, 0.0596, 0.133], [-0.2416, -0.1164, -0.1257], [-0.1692, -0.1225, 0.1919], [0.0803, -0.0546, -0.0966], [-0.2876, 0.0437, 0.3096], [0.2412, 0.1517, -0.1508], [0.2522, -0.0262, -0.127], [0.1016, -0.0708, 0.1131], [0.0402, -0.0681, 0.0327], [-0.239, 0.0421, 0.2122], [0.1984, 0.1957, -0.061], [0.3175, -0.0462, 0.0048], [-0.0933, -0.0942, 0.0346], [-0.158, 0.1145, 0.2083], [0.3426, 0.1877, -0.1669], [-0.0557, -0.1314, 0.2871]]}

Bonds of each atom but hydrogen, with their lengths:
C1: H3 0.1076, C4 0.1418, C8 0.1380
C4: C1 0.1418, H6 0.1077, C17 0.1380
S7: C14 0.1799, C17 0.1769, O20 0.1484
C8: C1 0.1380, S11 0.1769, N13 0.1360
C10: H2 0.1089, S11 0.1798, H15 0.1088, H19 0.1088
S11: C8 0.1769, C10 0.1798, O16 0.1484
N13: C8 0.1360, H12 0.1012, C17 0.1360
C14: H5 0.1088, S7 0.1799, H9 0.1089, H18 0.1087
O16: S11 0.1484
C17: C4 0.1380, S7 0.1769, N13 0.1360
O20: S7 0.1484

Double bonds: S7=O20, S11=O16
Aromatic bonds: C1:C4, C1:C8, C4:C17, C8:N13, N13:C17

SMILES: C[S@@](=O)c1ccc([S@](C)=O)[nH]1

Atoms in the order of the SMILES: C10, S11, O16, C8, C1, C4, C17, S7, C14, O20, N13

{"atoms": ["H", "H", "Br", "H", "C", "C", "C", "Br", "H"],
 "positions": [[0.1435, 0.029, 0.0568], [0.1233, 0.1257, -0.0916], [0.0121, 0.2355, 0.0998], [-0.1575, -0.1785, -0.0298], [0.0731, 0.0823, -0.0059], [-0.0715, -0.1219, 0.0022], [-0.0428, -0.001, -0.0452], [0.031, -0.2117, 0.132], [-0.1112, 0.0406, -0.1182]]}

Bonds of each atom but hydrogen, with their lengths:
Br3: C5 0.1959
C5: H1 0.1083, H2 0.1084, Br3 0.1959, C7 0.1480
C6: H4 0.1078, C7 0.1330, Br8 0.1882
C7: C5 0.1480, C6 0.1330, H9 0.1083
Br8: C6 0.1882

Double bond: C6=C7

SMILES: Br/C=C\CBr

Atoms in the order of the SMILES: Br8, C6, C7, C5, Br3